# Geometry and vibrations (calculated, gas phase, Å, at the energy minimum)

## C[C@@]1(N)[C@@H](CO)[C@@H](O)[C@@H](F)[C@@]1(S)Cl, C7H13ClFNO2S

26
C[C@@]1(N)[C@@H](CO)[C@@H](O)[C@@H](F)[C@@]1(S)Cl C7H13ClFNO2S
H 0.4357 -1.8001 0.4923
Cl -1.0473 1.9555 -1.0773
H 2.3068 0.8019 -0.1931
C 0.2843 1.4501 0.0001
H 1.8504 2.4716 1.4322
C 0.9675 -0.5667 -1.1981
N 0.9332 0.1050 1.8813
H -1.4916 1.3205 2.1517
H 0.8516 -0.8006 2.3265
F 1.7321 1.5840 -1.9446
H -1.8634 -0.7575 -1.1842
H 1.8269 -1.2372 -1.2346
H -1.9620 -1.8401 0.2079
C 1.4216 0.8472 -0.8228
C -1.3316 -1.5239 -0.6209
H -0.7104 -2.3630 -2.2282
O 0.3171 -0.5794 -2.4574
H -1.6884 -0.4356 2.2014
C -0.0139 -0.9812 -0.0713
C -0.1410 0.2428 0.8833
H 0.8033 0.7986 2.6095
H 0.7080 0.1119 -2.9989
S 0.7340 2.9688 0.8827
C -1.4990 0.4139 1.5450
O -1.1109 -2.6752 -1.4118
H -2.3131 0.4888 0.8293

Harmonic vibrations (cm^-1): 66, 108, 149, 170, 192, 203, 224, 243, 256, 264, 274, 294, 314, 315, 345, 350, 366, 406, 429, 477, 518, 530, 570, 602, 653, 752, 819, 870, 884, 920, 928, 950, 978, 989, 1016, 1071, 1081, 1113, 1134, 1155, 1171, 1191, 1220, 1240, 1259, 1307, 1338, 1344, 1357, 1366, 1392, 1404, 1413, 1417, 1439, 1495, 1506, 1520, 1649, 2691, 3039, 3050, 3062, 3067, 3110, 3119, 3120, 3145, 3482, 3569, 3809, 3819
Zero-point energy: 130.2 kcal/mol
Entropy at 298.15 K (vibrations below 60 cm^-1 counted as 60): 477.6 J/(mol K)
Rotational constants (GHz): 0.877, 0.564, 0.478

## C[C@@]1(N)[C@@H](CO)[C@@H](O)[C@@H](F)[C@]1(S)Cl, C7H13ClFNO2S

26
C[C@@]1(N)[C@@H](CO)[C@@H](O)[C@@H](F)[C@]1(S)Cl C7H13ClFNO2S
C 0.7537 1.6260 0.4635
C 0.1434 -0.7521 0.5920
O -0.5936 -0.5650 -3.1528
H -1.7947 -0.3042 -1.4909
H 1.5120 2.3896 0.6085
H -1.0450 2.1545 -1.0991
H -0.5904 0.3908 -3.2565
H -1.8850 -1.4247 0.5741
H -1.0282 -1.8818 -1.6820
N 0.5720 -2.1137 0.8214
Cl 2.7602 -0.0023 0.9587
C 0.2899 -0.3875 -0.9045
H -1.3342 -0.8893 2.1563
C -0.8727 -0.8096 -1.7874
C 1.0255 0.3580 1.2679
H 1.5489 1.2783 -1.5007
C -1.2992 -0.6681 1.0900
H 1.5470 -2.2319 0.5792
H 1.1665 -0.9195 -1.2781
H -1.7517 0.3056 0.9263
H -0.3164 1.0469 3.0683
O -0.3417 1.9041 -1.7046
S 0.9213 0.5371 3.0615
F -0.4600 2.1795 0.8756
H 0.4702 -2.3539 1.8006
C 0.6021 1.1332 -0.9873

Harmonic vibrations (cm^-1): 52, 107, 137, 162, 195, 213, 241, 252, 257, 275, 285, 305, 320, 326, 353, 357, 375, 381, 396, 442, 527, 534, 579, 612, 677, 760, 779, 804, 864, 897, 926, 968, 998, 1005, 1024, 1070, 1073, 1095, 1117, 1145, 1152, 1186, 1209, 1222, 1280, 1301, 1326, 1348, 1360, 1368, 1374, 1409, 1416, 1429, 1446, 1503, 1512, 1523, 1667, 2705, 3033, 3058, 3063, 3109, 3112, 3132, 3136, 3161, 3493, 3584, 3809, 3818
Zero-point energy: 130.3 kcal/mol
Entropy at 298.15 K (vibrations below 60 cm^-1 counted as 60): 478.2 J/(mol K)
Rotational constants (GHz): 0.909, 0.504, 0.468

## C[C@@]1(N)[C@@H](CO)[C@@H](O)[C@H](F)[C@@]1(S)Cl, C7H13ClFNO2S

26
C[C@@]1(N)[C@@H](CO)[C@@H](O)[C@H](F)[C@@]1(S)Cl C7H13ClFNO2S
H 0.6252 -0.3500 1.5680
C -0.0103 0.1483 0.8313
C -0.4959 1.4465 1.4455
O -1.2999 1.1867 2.5974
H 0.7865 1.3953 -2.3229
C 0.6671 -1.1186 -1.0842
S 1.6980 -2.2844 -0.1604
H -0.7375 0.8255 3.2855
H 1.0438 -3.3730 -0.5781
F -1.1162 -2.7489 -0.9739
Cl 1.1021 -1.1792 -2.8216
H 0.3514 2.0883 1.6910
C -1.1684 -0.8223 0.4797
H 2.6456 0.0240 0.4560
H 2.7372 0.8036 -0.9762
C 0.8295 0.3094 -0.4557
N 2.1845 0.7060 -0.1329
H 0.3656 2.3479 -0.9003
H -1.2109 -1.6393 1.2019
H -2.6444 0.1613 1.2297
C -0.8186 -1.4048 -0.8854
H -1.1479 1.9818 0.7622
O -2.4294 -0.1964 0.3614
H -0.8077 1.2150 -1.5837
H -1.3982 -0.9006 -1.6568
C 0.2487 1.3779 -1.3777

Harmonic vibrations (cm^-1): 62, 86, 135, 151, 182, 214, 229, 238, 247, 258, 288, 291, 300, 314, 322, 348, 365, 381, 422, 462, 469, 552, 555, 639, 665, 704, 800, 829, 852, 878, 945, 993, 1005, 1015, 1040, 1052, 1082, 1094, 1113, 1142, 1156, 1164, 1223, 1231, 1258, 1305, 1323, 1353, 1358, 1368, 1385, 1392, 1426, 1427, 1453, 1499, 1513, 1526, 1660, 2718, 3037, 3057, 3059, 3060, 3105, 3140, 3143, 3146, 3492, 3581, 3782, 3840
Zero-point energy: 129.9 kcal/mol
Entropy at 298.15 K (vibrations below 60 cm^-1 counted as 60): 484.7 J/(mol K)
Rotational constants (GHz): 0.882, 0.511, 0.450

## C[C@@]1(N)[C@@H](Cl)[C@@](F)(Cl)[C@@]1(S)NS(=O)(=O)[C@H]1CCC[C@@H]1C#N, C11H16Cl2FN3O2S2

37
C[C@@]1(N)[C@@H](Cl)[C@@](F)(Cl)[C@@]1(S)NS(=O)(=O)[C@H]1CCC[C@@H]1C#N C11H16Cl2FN3O2S2
C 2.2401 -1.4265 -1.6902
H -1.7779 -1.3666 -2.5156
S 1.2433 0.7270 0.9541
C -0.1398 0.4430 2.0333
H 1.1321 1.4265 3.5347
N -2.8051 -0.3730 -0.0798
H -0.9724 -2.7809 -2.3178
C 0.2457 -1.1694 -2.5832
C 1.5187 -1.9732 -2.9325
Cl 2.2461 -1.7860 -4.5159
F 2.9352 -2.3590 -0.9979
H 1.3455 -3.0348 -2.7678
H -0.9923 -2.0703 -0.1316
H 1.0453 0.7564 -3.2408
N 0.6456 0.2724 -0.5176
C -0.9572 2.0811 3.6582
C 0.8418 -1.0292 -1.1000
Cl 3.2924 -0.0545 -1.9690
H -1.2199 2.2023 4.7064
H -0.6103 3.0446 3.2834
C -2.2050 0.3166 0.6298
H -2.6102 0.7342 3.2705
H 0.0333 0.2156 4.1730
H -1.1135 2.0485 0.9666
C -1.4117 1.1567 1.5222
S 0.3095 -2.3720 -0.0092
H 0.7714 1.0413 -1.1628
O 1.4180 2.1439 0.8431
H -0.6975 0.7362 -2.8793
C 0.1277 1.0185 3.4448
N -0.9660 -1.8971 -2.8087
H -0.2701 -0.6367 2.0533
H -2.8819 2.3533 2.6165
H -0.0761 -0.0266 -4.3465
O 2.3081 -0.1237 1.3669
C -2.1258 1.5951 2.8069
C 0.1333 0.1662 -3.2976

Harmonic vibrations (cm^-1): 28, 36, 59, 65, 82, 102, 123, 148, 153, 162, 177, 187, 202, 220, 226, 244, 246, 273, 285, 293, 300, 332, 343, 349, 358, 376, 407, 432, 446, 459, 494, 509, 533, 550, 566, 585, 592, 625, 640, 679, 736, 755, 786, 841, 858, 862, 899, 916, 926, 934, 951, 978, 985, 1012, 1021, 1048, 1054, 1072, 1089, 1101, 1107, 1124, 1156, 1159, 1177, 1196, 1204, 1232, 1255, 1264, 1290, 1298, 1318, 1337, 1340, 1345, 1356, 1368, 1380, 1389, 1414, 1441, 1495, 1500, 1506, 1514, 1516, 1673, 2287, 2673, 3046, 3053, 3061, 3065, 3078, 3111, 3112, 3120, 3126, 3128, 3135, 3150, 3499, 3559, 3591
Zero-point energy: 174.2 kcal/mol
Entropy at 298.15 K (vibrations below 60 cm^-1 counted as 60): 635.0 J/(mol K)
Rotational constants (GHz): 0.449, 0.168, 0.148

## C[C@]1(N)C[C@@H](C(=O)O[C@@H]2CNC[C@@H]3CCCCN[C@H]32)C1, C15H27N3O2

47
C[C@]1(N)C[C@@H](C(=O)O[C@@H]2CNC[C@@H]3CCCCN[C@H]32)C1 C15H27N3O2
H -0.4887 -1.1155 -3.3198
H 0.2191 0.4898 2.7411
H -3.8410 -1.4113 -4.3832
N 1.4025 0.8682 -3.1524
H -0.3392 1.9181 -3.5570
C -3.1503 -1.2708 -3.5503
C 1.2208 0.1152 2.5496
H -4.9024 -0.6798 -2.4345
H 0.9472 -1.4891 4.1272
H 1.4326 0.0754 6.2817
N -1.8498 -0.8964 -0.9678
O 0.3514 0.1997 0.3607
H 1.9724 1.7111 5.8736
H 1.0361 1.9574 -1.4222
C 2.3990 0.2270 4.3699
H 4.3134 -0.4478 4.1954
H 2.3824 0.8210 -1.3124
O 2.2851 -0.9148 0.6661
C 1.3637 -0.2774 1.1121
C 0.0609 0.9119 -3.7205
C -2.2668 -0.0521 -3.8233
H -1.3115 1.0976 -1.4183
H 2.4356 -1.5802 3.1475
H -4.2376 -2.2350 -1.9774
C 2.3178 1.0822 3.0717
H -2.5087 -2.1530 -3.5307
H 1.8592 0.0082 -3.4300
H -3.7684 -0.8362 -0.1613
H 0.1389 0.7716 -4.7991
H 3.2266 0.9732 2.4799
C 1.7026 -0.9117 3.5974
C 1.3755 0.9563 -1.7023
H 4.1217 0.6643 5.3750
H -2.0836 0.0119 -4.8991
H 2.0552 2.1347 3.1663
C -3.9667 -1.2160 -2.2573
C 0.4363 -0.0581 -1.0588
H 0.5348 1.0445 5.1009
H -3.3764 0.5476 -1.1653
H -1.6028 -0.9145 0.0122
H 0.8090 -1.0736 -1.2013
N 3.6863 -0.1303 4.9235
H -2.7836 0.8733 -3.5476
C 1.5293 0.7975 5.4723
C -0.9050 -0.1178 -3.1328
C -0.9685 0.0657 -1.6165
C -3.2645 -0.5423 -1.0825

Harmonic vibrations (cm^-1): 8, 32, 43, 60, 76, 94, 122, 151, 167, 205, 225, 245, 258, 264, 288, 298, 301, 309, 318, 365, 383, 396, 409, 426, 434, 460, 483, 528, 535, 578, 597, 626, 697, 754, 760, 783, 788, 806, 831, 845, 848, 874, 893, 906, 911, 923, 955, 964, 993, 996, 996, 1006, 1018, 1026, 1057, 1061, 1063, 1076, 1101, 1112, 1126, 1142, 1155, 1160, 1166, 1181, 1183, 1194, 1207, 1212, 1229, 1233, 1250, 1262, 1263, 1286, 1303, 1314, 1324, 1328, 1329, 1339, 1366, 1370, 1375, 1378, 1386, 1394, 1399, 1404, 1408, 1420, 1425, 1431, 1470, 1484, 1488, 1491, 1493, 1496, 1498, 1501, 1503, 1506, 1509, 1517, 1659, 1783, 2902, 2962, 2998, 3011, 3019, 3028, 3029, 3032, 3038, 3056, 3057, 3066, 3066, 3076, 3078, 3084, 3088, 3102, 3112, 3116, 3122, 3126, 3135, 3493, 3516, 3541, 3583
Zero-point energy: 265.2 kcal/mol
Entropy at 298.15 K (vibrations below 60 cm^-1 counted as 60): 592.8 J/(mol K)
Rotational constants (GHz): 0.722, 0.146, 0.129

## C[C@]1(N)C[C@@H](C(=O)O[C@@H]2CNC[C@H]3CCCCN[C@H]32)C1, C15H27N3O2

47
C[C@]1(N)C[C@@H](C(=O)O[C@@H]2CNC[C@H]3CCCCN[C@H]32)C1 C15H27N3O2
N 2.1848 1.2014 -2.3895
C -5.1693 -2.5946 0.1951
C 4.1424 1.8999 1.6759
H -3.5792 -0.5829 -2.0993
H 4.2461 1.1249 -2.0985
H 3.4764 -0.4688 -2.1570
H 4.0502 1.1200 3.6714
H 2.4238 2.4282 0.4741
C 3.3563 0.5686 -1.8043
C -4.7837 -1.2618 -0.4148
C 3.2461 0.5619 -0.2820
H -6.7131 -0.6026 -0.3639
H 4.4036 2.9135 1.9868
H 0.9136 -0.6288 1.7928
H -5.6002 -3.2431 -0.5663
H -4.3031 -3.0919 0.6310
H 2.3140 1.3416 -3.3810
C -3.8948 -0.4192 0.5439
C -3.5652 -1.3772 -1.3535
C -1.5756 0.0154 -0.5068
C 1.9525 -0.1541 0.1277
H 2.0687 -1.2127 -0.1570
H 0.5173 1.3893 -0.3099
O -1.7917 1.1288 -0.9168
C 2.7760 -0.1328 2.4814
H 5.0894 1.3741 1.5159
C -2.6439 -0.9789 -0.1690
H -5.9062 -2.4519 0.9879
H 3.5502 -0.8233 2.1210
H -2.2149 -1.8433 0.3301
H 3.9587 2.5860 -0.3487
H 2.5550 1.8716 3.1262
H 1.1200 -0.6483 -2.4888
H 4.0799 -0.0489 0.0771
H -3.3879 -2.3370 -1.8347
C 0.7612 0.3847 -0.6485
H 2.3806 -0.5652 3.4010
N 1.6627 0.0001 1.5464
H -3.9867 -0.6002 1.6141
C 3.3971 1.9544 0.3427
O -0.3418 -0.4911 -0.3266
C 1.0023 0.3916 -2.1455
N -5.9528 -0.6700 -1.0290
C 3.3801 1.2281 2.8144
H 0.1434 0.8314 -2.6481
H -5.7497 0.2681 -1.3494
H -3.9922 0.6451 0.3323

Harmonic vibrations (cm^-1): 6, 32, 43, 54, 82, 115, 138, 149, 186, 207, 234, 253, 254, 277, 285, 292, 299, 309, 338, 376, 392, 413, 421, 431, 432, 462, 481, 519, 539, 552, 607, 678, 694, 736, 756, 796, 807, 820, 834, 848, 850, 865, 883, 910, 921, 925, 941, 956, 973, 984, 995, 1000, 1018, 1020, 1045, 1050, 1061, 1070, 1098, 1113, 1116, 1134, 1147, 1164, 1167, 1186, 1187, 1189, 1204, 1213, 1234, 1240, 1249, 1253, 1262, 1283, 1292, 1304, 1314, 1328, 1330, 1336, 1347, 1357, 1374, 1381, 1389, 1400, 1404, 1410, 1417, 1421, 1424, 1433, 1470, 1477, 1484, 1487, 1491, 1492, 1496, 1497, 1503, 1509, 1509, 1514, 1659, 1783, 2924, 2932, 2942, 2972, 3009, 3025, 3026, 3029, 3040, 3058, 3063, 3064, 3073, 3079, 3081, 3092, 3103, 3109, 3112, 3117, 3122, 3126, 3134, 3493, 3553, 3567, 3582
Zero-point energy: 265.2 kcal/mol
Entropy at 298.15 K (vibrations below 60 cm^-1 counted as 60): 586.8 J/(mol K)
Rotational constants (GHz): 0.734, 0.148, 0.133